Computed conformers (gas phase, atoms numbered as in the SMILES, hydrogens last, from a machine-learned potential, ±0.1 kcal/mol):

C=Cc1cccc(-c2ccco2)c1

conformer	shape	energy above the lowest (kcal/mol)
1	C1-C2-C3-C4 -180°; C6-C7-C8-C9 0°	0.00
2	C1-C2-C3-C4 1°; C6-C7-C8-C9 180°	0.06
3	C1-C2-C3-C4 -5°; C6-C7-C8-C9 0°	0.06

C=Cc1cccc(C(=O)O)c1

conformer	shape	energy above the lowest (kcal/mol)
1	C1-C2-C3-C4 -180°; C6-C7-C8-O9 180°; C7-C8-O10-H18 -180°	0.00
2	C1-C2-C3-C4 0°; C6-C7-C8-O9 -179°; C7-C8-O10-H18 -180°	0.02
3	C1-C2-C3-C4 179°; C6-C7-C8-O9 1°; C7-C8-O10-H18 180°	0.05
4	C1-C2-C3-C4 -1°; C6-C7-C8-O9 0°; C7-C8-O10-H18 180°	0.08